Distorted molecules: calculated positions (Å), relaxed positions (Å), forces (kcal/mol/Å, ±0.2) and work on the way back, half of force times distance (kcal/mol); atoms in the order of the SMILES, hydrogens last

C=CC[C@@H](Br)C=C

{"atoms": ["C", "C", "C", "C", "Br", "C", "C", "H", "H", "H", "H", "H", "H", "H", "H", "H"],
 "positions": [[0.1, 0.812, -2.516], [0.459, 0.789, -1.223], [0.941, -0.515, -0.594], [-0.066, -0.904, 0.528], [0.705, -2.742, 1.195], [-0.096, -0.028, 1.642], [-1.198, 0.412, 2.079], [-0.351, 1.798, -2.852], [0.095, -0.017, -3.061], [0.295, 1.679, -0.557], [1.074, -1.212, -1.369], [1.942, -0.271, -0.136], [-1.055, -1.286, 0.159], [0.813, 0.234, 2.234], [-2.142, 0.199, 1.539], [-1.281, 1.165, 2.955]],
 "relaxed_positions": [[0.062, 0.836, -2.501], [0.399, 0.756, -1.214], [0.925, -0.49, -0.567], [-0.021, -0.976, 0.525], [0.629, -2.716, 1.179], [-0.119, -0.054, 1.688], [-1.267, 0.473, 2.11], [-0.317, 1.754, -2.925], [0.167, -0.013, -3.163], [0.28, 1.625, -0.577], [1.05, -1.274, -1.314], [1.903, -0.304, -0.117], [-1.005, -1.19, 0.116], [0.815, 0.19, 2.181], [-2.206, 0.229, 1.631], [-1.295, 1.154, 2.948]],
 "forces": [[-22.0, 123.8, 69.5], [-9.9, -4.3, 4.7], [-0.1, 61.7, 38.7], [34.4, -73.0, -55.7], [-8.6, 17.1, -2.8], [91.4, -7.5, 25.2], [-120.4, 79.7, 59.2], [16.2, -37.2, -3.3], [2.7, -72.1, -58.6], [9.3, -21.8, -18.4], [-0.2, -27.9, -14.3], [-21.0, -15.0, -4.1], [21.4, 20.1, 6.6], [-9.8, -10.1, -23.9], [12.6, 1.7, 13.0], [4.3, -35.1, -35.7]],
 "work": [[2.4], [0.4], [1.3], [3.5], [0.6], [-0.4], [7.5], [1.2], [2.9], [0.7], [0.5], [0.6], [1.4], [0.8], [0.2], [0.3]]}

Sum of the work: 24.0 kcal/mol. Energy above the relaxed shape: 24.0 kcal/mol

CC/C=C\CO

{"atoms": ["C", "C", "C", "C", "C", "O", "H", "H", "H", "H", "H", "H", "H", "H", "H", "H"],
 "positions": [[-1.079, 0.579, -1.959], [-0.733, -0.47, -0.904], [0.715, -0.419, -0.522], [1.239, -0.037, 0.646], [0.528, 0.511, 1.903], [0.686, -0.5, 2.952], [-0.918, 1.583, -1.569], [-0.452, 0.461, -2.844], [-2.119, 0.494, -2.27], [-0.95, -1.463, -1.305], [-1.371, -0.338, -0.032], [1.406, -0.711, -1.308], [2.317, -0.061, 0.762], [-0.582, 0.511, 1.65], [0.855, 1.358, 2.21], [0.501, -1.385, 2.633]],
 "relaxed_positions": [[-1.079, 0.579, -1.959], [-0.733, -0.47, -0.904], [0.715, -0.419, -0.522], [1.239, -0.037, 0.646], [0.483, 0.395, 1.86], [0.686, -0.5, 2.952], [-0.918, 1.583, -1.569], [-0.452, 0.461, -2.844], [-2.119, 0.494, -2.27], [-0.95, -1.463, -1.305], [-1.371, -0.338, -0.032], [1.406, -0.711, -1.308], [2.317, -0.061, 0.762], [-0.582, 0.511, 1.65], [0.855, 1.358, 2.21], [0.501, -1.385, 2.633]],
 "forces": [[-0.1, 0.1, -0.2], [0.3, 2.0, -0.6], [-4.2, 0.4, 3.3], [4.3, 26.6, 20.1], [-87.2, -197.9, -80.5], [8.3, 27.4, 7.9], [0.0, -0.3, -0.1], [-0.1, 0.1, 0.3], [0.1, 0.1, -0.1], [-0.1, -0.1, 0.1], [-0.3, 0.1, 0.6], [0.2, -2.6, 2.0], [1.3, -1.7, -2.5], [28.6, 15.6, 10.1], [50.6, 122.5, 50.0], [-1.6, 7.8, -10.5]],
 "work": [[0.0], [0.0], [0.0], [0.0], [15.2], [0.0], [0.0], [0.0], [0.0], [0.0], [0.0], [0.0], [0.0], [0.0], [0.0], [0.0]]}

Sum of the work: 15.2 kcal/mol. Energy above the relaxed shape: 13.7 kcal/mol

CO[C@@](O)(CCO)C1CC1

{"atoms": ["C", "O", "C", "O", "C", "C", "O", "C", "C", "C", "H", "H", "H", "H", "H", "H", "H", "H", "H", "H", "H", "H", "H", "H"],
 "positions": [[-0.812, 0.451, -2.244], [-1.181, 0.431, -0.871], [-0.177, 0.528, 0.138], [0.459, 1.842, 0.021], [-0.711, 0.367, 1.413], [-1.557, -0.874, 1.649], [-2.797, -0.98, 0.93], [0.962, -0.514, -0.238], [2.19, -0.237, -0.895], [2.222, -0.321, 0.51], [-1.752, 0.503, -2.755], [-0.18, 1.335, -2.473], [-0.323, -0.366, -2.486], [-0.068, 2.46, 0.255], [-0.013, 0.45, 2.207], [-1.549, 1.217, 1.592], [-0.885, -1.753, 1.425], [-1.81, -1.027, 2.754], [-2.576, -0.69, 0.084], [0.59, -1.515, -0.253], [2.269, 0.77, -1.334], [2.496, -0.972, -1.647], [2.427, 0.498, 1.078], [2.781, -1.305, 0.872]],
 "relaxed_positions": [[-0.81, 0.475, -2.208], [-1.198, 0.417, -0.842], [-0.135, 0.518, 0.096], [0.485, 1.777, -0.007], [-0.784, 0.364, 1.467], [-1.543, -0.936, 1.685], [-2.75, -1.004, 0.953], [0.926, -0.525, -0.162], [2.153, -0.21, -0.969], [2.262, -0.411, 0.515], [-1.728, 0.566, -2.78], [-0.178, 1.342, -2.394], [-0.28, -0.428, -2.509], [-0.149, 2.432, 0.296], [0.01, 0.451, 2.209], [-1.479, 1.196, 1.611], [-0.898, -1.79, 1.455], [-1.816, -1.014, 2.737], [-2.548, -0.669, 0.073], [0.522, -1.521, -0.271], [2.258, 0.799, -1.333], [2.53, -0.985, -1.617], [2.43, 0.471, 1.114], [2.719, -1.319, 0.879]],
 "forces": [[-30.6, 100.3, 38.1], [-17.2, 0.8, 27.4], [87.3, 23.2, -142.3], [129.9, -177.4, -58.2], [-135.2, 29.6, 84.5], [5.7, -53.2, 26.2], [15.2, -7.0, 61.1], [-78.3, 20.7, 66.5], [24.5, 52.9, -129.8], [58.0, -133.4, 47.0], [-6.6, 2.8, -9.5], [-11.0, -9.5, 2.8], [55.2, -93.7, -28.6], [-136.0, 145.2, 60.2], [19.8, 3.0, 9.3], [46.2, -29.6, -9.4], [-17.3, 10.5, 0.0], [6.6, 14.5, -34.7], [7.7, 18.4, -56.1], [-5.4, -8.6, -2.9], [0.3, -10.2, 6.8], [9.6, 0.1, 19.8], [4.9, 49.8, 29.7], [-33.3, 50.6, -7.9]],
 "work": [[1.9], [0.5], [4.7], [8.3], [7.2], [2.2], [1.1], [3.8], [5.1], [7.3], [0.1], [0.1], [4.4], [4.7], [0.2], [1.8], [-0.1], [0.4], [0.6], [0.2], [-0.1], [0.5], [-0.1], [0.7]]}

Sum of the work: 55.4 kcal/mol. Energy above the relaxed shape: 53.5 kcal/mol

CC#C[C@@H](O)C(=O)CC

{"atoms": ["C", "C", "C", "C", "O", "C", "O", "C", "C", "H", "H", "H", "H", "H", "H", "H", "H", "H", "H"],
 "positions": [[3.519, -0.362, -0.243], [2.24, 0.066, 0.31], [1.233, 0.495, 0.731], [-0.135, 0.963, 1.215], [-0.119, 2.289, 1.548], [-1.183, 0.65, 0.184], [-1.772, 1.559, -0.328], [-1.453, -0.837, -0.091], [-2.471, -1.027, -1.213], [3.413, -1.037, -1.074], [4.106, -0.866, 0.559], [4.127, 0.485, -0.589], [-0.345, 0.418, 2.115], [-0.683, 2.725, 0.88], [-0.512, -1.284, -0.345], [-1.847, -1.267, 0.835], [-3.382, -0.464, -0.968], [-2.687, -2.053, -1.387], [-2.104, -0.539, -2.144]],
 "relaxed_positions": [[3.543, -0.35, -0.233], [2.255, 0.092, 0.292], [1.201, 0.478, 0.734], [-0.094, 0.95, 1.24], [-0.091, 2.32, 1.53], [-1.178, 0.639, 0.197], [-1.752, 1.564, -0.331], [-1.473, -0.803, -0.103], [-2.487, -0.984, -1.216], [3.405, -1.037, -1.066], [4.12, -0.858, 0.538], [4.119, 0.501, -0.587], [-0.34, 0.394, 2.151], [-0.655, 2.723, 0.855], [-0.524, -1.293, -0.332], [-1.82, -1.256, 0.83], [-3.427, -0.495, -0.969], [-2.68, -2.041, -1.386], [-2.124, -0.545, -2.143]],
 "forces": [[20.8, 1.3, 22.8], [74.0, -24.2, -37.2], [-104.8, 33.1, 34.7], [49.6, -19.4, -2.4], [-11.0, 34.2, -8.6], [0.0, -34.3, 3.1], [-11.8, 13.9, -12.0], [-18.8, 22.8, -7.2], [6.9, 43.2, -6.7], [-4.2, -7.4, -5.4], [-7.7, 5.2, -14.9], [-7.6, -2.7, 3.5], [-5.8, -14.9, 10.5], [6.8, -1.5, 7.8], [11.9, -9.3, 3.0], [7.3, -0.7, 0.2], [2.0, -9.2, -0.3], [-4.3, -17.1, -3.4], [-3.2, -12.9, 12.4]],
 "work": [[0.4], [0.6], [1.4], [1.1], [0.5], [0.2], [-0.1], [0.6], [0.9], [0.0], [0.1], [0.0], [0.4], [0.0], [0.0], [0.1], [0.1], [-0.1], [0.1]]}

Sum of the work: 6.2 kcal/mol. Energy above the relaxed shape: 6.2 kcal/mol

C[S@@](=O)[C@H](O)/C=C\CN

{"atoms": ["C", "S", "O", "C", "O", "C", "C", "C", "N", "H", "H", "H", "H", "H", "H", "H", "H", "H", "H", "H"],
 "positions": [[-2.125, 2.276, -0.131], [-1.354, 0.785, -1.056], [0.155, 1.143, -1.56], [-1.157, -0.322, 0.598], [-0.391, 0.189, 1.519], [-0.525, -1.546, -0.233], [0.689, -1.831, -0.471], [2.058, -1.189, -0.008], [1.995, 0.179, 0.138], [-2.329, 2.815, -0.782], [-1.331, 2.615, 0.541], [-3.089, 1.845, 0.288], [-2.115, -0.547, 0.906], [0.486, 0.424, 1.184], [-1.098, -2.428, -0.417], [0.873, -2.87, -0.793], [2.594, -1.543, -0.895], [2.647, -1.715, 0.939], [2.733, 0.589, 0.529], [1.537, 0.782, -0.597]],
 "relaxed_positions": [[-2.116, 2.155, -0.14], [-1.423, 0.774, -1.043], [-0.091, 1.233, -1.54], [-1.108, -0.292, 0.466], [-0.431, 0.389, 1.455], [-0.51, -1.566, -0.057], [0.765, -1.92, -0.262], [2.061, -1.203, -0.033], [1.926, 0.22, 0.253], [-2.32, 2.936, -0.867], [-1.388, 2.478, 0.599], [-3.04, 1.834, 0.339], [-2.119, -0.503, 0.824], [0.526, 0.416, 1.191], [-1.256, -2.295, -0.35], [0.909, -2.916, -0.667], [2.687, -1.394, -0.911], [2.566, -1.678, 0.812], [2.823, 0.623, 0.484], [1.541, 0.709, -0.553]],
 "forces": [[74.7, -241.7, 216.0], [51.3, 32.3, 8.5], [-92.4, -8.3, 30.4], [62.9, -44.5, -125.3], [-2.1, 31.1, 52.0], [-97.7, 31.7, 61.8], [134.2, -34.7, 38.9], [-0.9, -77.2, -16.2], [-91.1, 36.3, -24.2], [-72.2, 214.7, -240.3], [-15.6, -0.9, 3.6], [34.0, 12.5, 0.9], [-46.9, -7.3, 15.8], [22.7, -7.3, -12.9], [-33.9, 4.8, -7.5], [-0.2, 15.7, -7.3], [24.6, 7.0, 2.3], [-47.7, 25.3, -50.7], [83.6, 41.5, 39.1], [12.9, -30.9, 15.1]],
 "work": [[14.0], [-1.9], [11.3], [9.1], [1.5], [4.4], [10.7], [0.7], [2.5], [22.9], [0.6], [0.8], [-0.7], [0.4], [2.7], [-0.8], [1.6], [5.6], [3.6], [1.5]]}

Sum of the work: 90.6 kcal/mol. Energy above the relaxed shape: 88.8 kcal/mol

C#CCC(=O)C(=O)CC=C

{"atoms": ["C", "C", "C", "C", "O", "C", "O", "C", "C", "C", "H", "H", "H", "H", "H", "H", "H", "H"],
 "positions": [[3.713, -1.052, -2.545], [3.125, -0.574, -1.613], [2.298, -0.145, -0.47], [0.81, -0.14, -0.764], [0.298, -0.521, -1.796], [-0.026, 0.404, 0.398], [0.491, 0.728, 1.419], [-1.515, 0.372, 0.194], [-2.315, 0.696, 1.413], [-3.292, -0.019, 1.904], [4.286, -1.408, -3.375], [2.6, 0.924, -0.264], [2.484, -0.759, 0.391], [-1.825, -0.629, -0.18], [-1.725, 1.025, -0.662], [-2.026, 1.684, 1.852], [-3.866, 0.299, 2.78], [-3.598, -0.963, 1.452]],
 "relaxed_positions": [[3.734, -1.04, -2.557], [3.098, -0.627, -1.623], [2.318, -0.13, -0.501], [0.826, -0.131, -0.768], [0.308, -0.477, -1.8], [-0.042, 0.365, 0.4], [0.495, 0.751, 1.413], [-1.531, 0.348, 0.172], [-2.31, 0.739, 1.385], [-3.295, 0.0, 1.891], [4.295, -1.405, -3.381], [2.607, 0.889, -0.237], [2.496, -0.719, 0.4], [-1.813, -0.64, -0.193], [-1.723, 1.027, -0.665], [-2.038, 1.674, 1.857], [-3.845, 0.323, 2.763], [-3.578, -0.943, 1.444]],
 "forces": [[11.1, -1.0, -11.9], [-18.1, -7.4, 14.2], [18.2, 32.1, -30.4], [5.1, -1.7, -15.5], [5.3, 6.4, 17.0], [-30.4, -22.2, -20.6], [21.7, 13.3, 27.4], [-15.2, -22.7, -12.8], [37.4, 56.7, -8.4], [-31.9, -20.4, 17.4], [-4.5, 2.1, 5.8], [-10.1, -25.3, 7.3], [3.6, -1.1, 12.4], [10.3, 10.1, 2.8], [-2.8, 3.2, 4.4], [-10.6, -24.2, -2.1], [7.5, -1.9, -8.7], [3.3, 4.0, 1.6]],
 "work": [[0.2], [0.4], [0.9], [0.1], [0.1], [0.7], [0.1], [0.5], [1.4], [-0.3], [0.0], [0.5], [0.1], [0.0], [0.0], [0.2], [0.1], [0.1]]}

Sum of the work: 5.0 kcal/mol. Energy above the relaxed shape: 5.0 kcal/mol